Conformers (computed, isolated molecules, atoms numbered as in the SMILES, hydrogens last, ±0.4 kJ/mol):

COC(=O)COC(=O)/C=C\P(C)C:

conformer,shape,energy above the lowest (kJ/mol)
1,C1-O2-C3-O4 0°; O2-C3-C5-O6 175°; C3-C5-O6-C7 -72°; C5-O6-C7-O8 -5°; O6-C7-C9-C10 178°,0.0
2,C1-O2-C3-O4 1°; O2-C3-C5-O6 175°; C3-C5-O6-C7 -74°; C5-O6-C7-O8 -4°; O6-C7-C9-C10 -179°,1.9
3,C1-O2-C3-O4 1°; O2-C3-C5-O6 170°; C3-C5-O6-C7 -71°; C5-O6-C7-O8 -3°; O6-C7-C9-C10 -176°,2.0
4,C1-O2-C3-O4 4°; O2-C3-C5-O6 16°; C3-C5-O6-C7 68°; C5-O6-C7-O8 2°; O6-C7-C9-C10 173°,3.0

C=CC[C@@H](O)[C@@H](O)CSC:

conformer,shape,energy above the lowest (kJ/mol)
1,C1-C2-C3-C4 123°; C2-C3-C4-O5 178°; C3-C4-O5-H17 173°; C3-C4-C6-O7 -177°; C4-C6-O7-H19 160°; hydrogen bond O5-H···O7 2.20 Å,0.0
2,C1-C2-C3-C4 -106°; C2-C3-C4-O5 62°; C3-C4-O5-H17 -38°; C3-C4-C6-O7 63°; C4-C6-O7-H19 77°,3.6
3,C1-C2-C3-C4 124°; C2-C3-C4-O5 179°; C3-C4-O5-H17 174°; C3-C4-C6-O7 -177°; C4-C6-O7-H19 175°; hydrogen bond O5-H···O7 2.20 Å,6.5
4,C1-C2-C3-C4 125°; C2-C3-C4-O5 180°; C3-C4-O5-H17 174°; C3-C4-C6-O7 -178°; C4-C6-O7-H19 164°; hydrogen bond O5-H···O7 2.21 Å,7.5

C=C(CO/C=C/C(=O)O)c1ccncc1:

conformer,shape,energy above the lowest (kJ/mol)
1,C1-C2-C3-O4 102°; C2-C3-O4-C5 180°; C3-O4-C5-C6 0°; C5-C6-C7-O8 0°; C6-C7-O9-H22 -180°,0.0
2,C1-C2-C3-O4 139°; C2-C3-O4-C5 -72°; C3-O4-C5-C6 -1°; C5-C6-C7-O8 1°; C6-C7-O9-H22 -180°,0.4
3,C1-C2-C3-O4 -5°; C2-C3-O4-C5 179°; C3-O4-C5-C6 0°; C5-C6-C7-O8 0°; C6-C7-O9-H22 180°,0.5
4,C1-C2-C3-O4 125°; C2-C3-O4-C5 178°; C3-O4-C5-C6 0°; C5-C6-C7-O8 179°; C6-C7-O9-H22 180°,0.6
5,C1-C2-C3-O4 11°; C2-C3-O4-C5 80°; C3-O4-C5-C6 -5°; C5-C6-C7-O8 -1°; C6-C7-O9-H22 -180°,1.8

O=C(Cc1ccc(F)cc1)O/N=C/S:

conformer,shape,energy above the lowest (kJ/mol)
1,O1-C2-C3-C4 89°; C2-C3-C4-C5 -67°; O1-C2-O11-N12 -2°; C2-O11-N12-C13 -178°; N12-C13-S14-H22 0°,0.0
2,O1-C2-C3-C4 96°; C2-C3-C4-C5 113°; O1-C2-O11-N12 0°; C2-O11-N12-C13 -169°; N12-C13-S14-H22 0°,0.3
3,O1-C2-C3-C4 103°; C2-C3-C4-C5 124°; O1-C2-O11-N12 179°; C2-O11-N12-C13 169°; N12-C13-S14-H22 0°,1.4
4,O1-C2-C3-C4 18°; C2-C3-C4-C5 110°; O1-C2-O11-N12 1°; C2-O11-N12-C13 178°; N12-C13-S14-H22 0°,2.0